**Electron affinities of radicals, calculated (isolated molecules, 298.15 K, machine-learned potential, ±0.5 kcal/mol)**

| radical | anion | electron affinity (kcal/mol) |
| --- | --- | --- |
| COC(=O)[C](O)C(=O)Cc1ccc(Cl)cc1 | COC(=O)[C-](O)C(=O)Cc1ccc(Cl)cc1 | 61.7 |
| COC(=O)C([O])C(=O)Cc1ccc(Cl)cc1 | COC(=O)C([O-])C(=O)Cc1ccc(Cl)cc1 | 68.7 |
| COC(=O)C(O)C(=O)[CH]c1ccc(Cl)cc1 | COC(=O)C(O)C(=O)[CH-]c1ccc(Cl)cc1 | 65.0 |
| COC(=O)[C](O)C(C)=O | COC(=O)[C-](O)C(C)=O | 50.2 |
| COC(=O)C([O])C(C)=O | COC(=O)C([O-])C(C)=O | 63.1 |
| [CH2]C(=O)C(O)C(=O)OC | [CH2-]C(=O)C(O)C(=O)OC | 58.8 |
| COC(=O)[CH]C(=O)C(O)CC#N | COC(=O)[CH-]C(=O)C(O)CC#N | 80.2 |
| COC(=O)CC(=O)[C](O)CC#N | COC(=O)CC(=O)[C-](O)CC#N | 47.1 |
| COC(=O)CC(=O)C([O])CC#N | COC(=O)CC(=O)C([O-])CC#N | 74.9 |
| COC(=O)CC(=O)C(O)[CH]C#N | COC(=O)CC(=O)C(O)[CH-]C#N | 51.7 |
| CO[C](O)C(=O)CB(O)O | CO[C-](O)C(=O)CB(O)O | 30.6 |
| COC(O)C(=O)[CH]B(O)O | COC(O)C(=O)[CH-]B(O)O | 64.3 |
| COC(O)C(=O)CB([O])O | COC(O)C(=O)CB([O-])O | 83.1 |
| CO[C](O)C(=O)CO | CO[C-](O)C(=O)CO | 34.0 |
| COC(O)C(=O)[CH]O | COC(O)C(=O)[CH-]O | 46.5 |
| COC(O)C(=O)C[O] | COC(O)C(=O)C[O-] | 59.2 |
| CO[C](O)C(C)=O | CO[C-](O)C(C)=O | 24.9 |
| [CH2]C(=O)C(O)OC | [CH2-]C(=O)C(O)OC | 56.0 |